## Geometry (calculated, gas phase, Å, at the energy minimum)

### N#Cc1ccc([C@H](CO)OP(=O)(O)O)cc1, C9H10NO5P

26
N#Cc1ccc([C@H](CO)OP(=O)(O)O)cc1 C9H10NO5P
H -0.837 -3.652 -1.092
C 0.365 1.238 -0.966
H -0.258 -3.185 1.182
C 0.848 -1.759 0.429
O -3.515 -1.742 -1.199
O -1.205 -1.017 -0.612
H 1.407 -1.651 -0.499
O -1.696 -3.346 -1.420
P -2.228 -2.225 -0.447
C 1.969 4.482 -0.107
C -0.290 -0.742 0.454
O 0.381 -3.097 0.463
C 0.716 1.332 1.415
H 1.521 -1.553 1.265
H 0.621 0.883 2.395
C 0.925 2.501 -1.100
C 1.388 3.177 0.029
N 2.441 5.534 -0.218
O -2.443 -2.592 0.946
H 1.636 3.125 2.162
H -0.005 0.714 -1.835
C 0.256 0.648 0.291
H -3.455 -1.807 -2.155
H -0.831 -0.823 1.399
C 1.283 2.592 1.292
H 1.005 2.966 -2.071

Rotational constants (GHz): 1.267, 0.213, 0.200

### N#Cc1ccc([C@H](O)COP(=O)(O)O)cc1, C9H10NO5P

26
N#Cc1ccc([C@H](O)COP(=O)(O)O)cc1 C9H10NO5P
H 0.213 -1.270 -1.729
H -0.530 -3.146 2.787
C 0.366 -3.003 -0.485
H 0.560 1.260 1.633
C 0.155 -3.532 0.788
H 1.357 1.156 0.048
P 0.320 3.473 -1.035
O 0.199 2.833 0.411
C -0.653 -1.399 1.542
H -1.065 -0.778 2.328
H -1.632 0.884 0.574
C 0.437 1.432 0.567
O -1.148 3.771 -1.495
N 0.699 -6.022 1.263
O -0.983 0.906 -1.328
C -0.358 -2.727 1.807
C 0.068 -1.671 -0.737
O 1.151 2.663 -1.928
H -1.615 2.931 -1.612
H -0.141 1.068 -1.781
O 0.806 4.938 -0.766
C 0.457 -4.910 1.049
C -0.441 -0.860 0.273
H 1.746 5.035 -0.939
C -0.726 0.604 0.033
H 0.756 -3.636 -1.268

Rotational constants (GHz): 1.810, 0.181, 0.178

### NC(=O)[C@H](O)COP(=O)(O)O, C3H8NO6P

19
NC(=O)[C@H](O)COP(=O)(O)O C3H8NO6P
H -1.066 -1.350 0.687
O 0.030 -0.712 -2.282
C -0.494 0.617 1.361
O 2.118 -1.807 -1.812
O 0.621 1.292 1.910
N -0.702 2.622 0.026
C -1.017 1.324 0.108
C -0.187 -0.829 1.058
H 0.176 -1.324 1.956
O 0.870 -0.840 0.085
O -1.692 0.734 -0.728
H -1.288 0.661 2.110
H -0.736 -0.231 -1.914
O -0.028 -2.961 -0.995
H 2.464 -2.693 -1.676
H 1.390 1.016 1.400
H -0.099 3.029 0.717
P 0.654 -1.700 -1.245
H -1.013 3.151 -0.768

Rotational constants (GHz): 1.737, 0.662, 0.595